Calculated deprotonation enthalpies (gas phase, 298.15 K, ±2 kJ/mol)

CC(=O)NCC(=O)c1cccc([N+](=O)[O-])c1:

| ion formed | atom | deprotonation enthalpy (kJ/mol) |
| --- | --- | --- |
| CC(=O)N[CH-]C(=O)c1cccc([N+](=O)[O-])c1 | C | 1411 |
| CC(=O)[N-]CC(=O)c1cccc([N+](=O)[O-])c1 | N | 1439 |
| [CH2-]C(=O)NCC(=O)c1cccc([N+](=O)[O-])c1 | C | 1510 |

CC(C)(C)C1CCN(CO)CC1:

| ion formed | atom | deprotonation enthalpy (kJ/mol) |
| --- | --- | --- |
| CC(C)(C)C1CCN(C[O-])CC1 | O | 1548 |

OCN1CCOC(S)C1:

| ion formed | atom | deprotonation enthalpy (kJ/mol) |
| --- | --- | --- |
| OCN1CCOC([S-])C1 | S | 1450 |
| [O-]CN1CCOC(S)C1 | O | 1514 |